Calculated vibrations of CP(C)CC(N)=C=O, C5H10NOP (gas phase, harmonic):

Vibrational wavenumbers, cm⁻¹: 49, 55, 105, 135, 182, 189, 205, 227, 253, 284, 370, 389, 489, 667, 682, 716, 732, 764, 795, 821, 836, 895, 941, 964, 1126, 1191, 1224, 1283, 1315, 1329, 1402, 1444, 1467, 1469, 1476, 1481, 1649, 2158, 3017, 3021, 3024, 3082, 3109, 3112, 3125, 3127, 3510, 3615
Zero-point energy: 90.8 kcal/mol
Entropy at 298.15 K (vibrations below 60 cm^-1 counted as 60): 427.8 J/(mol K)
Rotational constants (GHz): 2.818, 0.983, 0.842